Calculated positions (Å), relaxed positions (Å), forces (eV/Å, ±0.009) and work on the way back, half of force times distance (eV), distorted molecules. Atoms in the order of the SMILES, hydrogens last

**CC(=O)CO/C=C/NC(C)=O**

atom	x (Å)	y (Å)	z (Å)	x0 (Å)	y0 (Å)	z0 (Å)	Fx (eV/Å)	Fy (eV/Å)	Fz (eV/Å)	work (eV)
C1	-0.471	4.176	1.155	-0.496	4.111	0.974	4.064	-9.856	-7.064	0.909
C2	-1.507	2.880	1.074	-1.464	2.969	1.071	5.789	2.200	0.214	0.222
O3	-2.543	3.137	1.523	-2.601	3.095	1.465	-4.614	-0.803	0.929	0.124
C4	-0.988	1.456	0.580	-1.003	1.588	0.647	3.358	5.972	3.421	0.484
O5	0.470	1.647	0.272	0.363	1.615	0.295	-3.469	-1.305	0.976	0.218
C6	0.943	0.424	-0.025	0.889	0.425	-0.106	1.692	-0.808	-1.376	0.010
C7	0.314	-0.752	-0.121	0.240	-0.738	-0.191	1.640	-1.275	-1.566	-0.015
N8	0.843	-1.993	-0.723	0.873	-1.913	-0.616	5.844	8.539	1.086	0.487
C9	0.255	-3.104	-0.660	0.194	-3.096	-0.716	-7.205	-2.284	1.225	0.176
C10	1.077	-4.168	-1.109	1.004	-4.259	-1.232	-6.036	-5.809	-3.008	0.670
O11	-1.023	-3.175	-0.359	-0.984	-3.193	-0.431	4.393	-0.177	-0.726	0.113
H12	-0.265	4.146	-0.121	-0.134	4.203	-0.050	-0.102	0.800	3.503	0.140
H13	-0.961	4.942	1.407	-0.990	5.024	1.289	-3.416	5.803	2.332	0.150
H14	0.480	3.802	1.598	0.375	3.909	1.595	-0.769	0.996	-0.126	0.094
H15	-1.222	0.892	1.415	-1.181	0.895	1.475	0.232	-1.820	1.370	0.043
H16	-1.574	1.310	-0.182	-1.616	1.267	-0.200	-2.564	-1.688	-4.717	0.133
H17	1.968	0.540	-0.370	1.935	0.528	-0.358	0.044	-0.327	0.174	0.002
H18	-0.652	-1.013	0.019	-0.800	-0.881	0.051	-3.148	0.217	1.027	0.264
H19	1.904	-1.848	-0.890	1.846	-1.891	-0.860	-2.532	-1.231	0.171	0.102
H20	0.711	-4.413	-2.237	0.762	-4.412	-2.282	0.534	0.695	2.235	-0.036
H21	0.756	-5.162	-0.656	0.715	-5.151	-0.685	1.056	1.383	-0.112	-0.012
H22	2.017	-3.969	-1.269	2.076	-4.102	-1.137	5.208	0.778	0.031	0.104

Sum of the work: 4.381 eV. Energy above the relaxed shape: 4.518 eV

**CC(C)(C)/C=C/C=C/B(O)O**

atom	x (Å)	y (Å)	z (Å)	x0 (Å)	y0 (Å)	z0 (Å)	Fx (eV/Å)	Fy (eV/Å)	Fz (eV/Å)	work (eV)
C1	2.031	-2.135	1.107	1.847	-2.179	1.199	-12.590	-6.249	3.397	1.452
C2	0.585	-1.192	1.644	0.760	-1.168	1.579	9.867	4.490	-5.562	1.098
C3	1.087	-0.439	2.814	1.194	-0.424	2.846	4.281	-2.720	-3.344	0.155
C4	-0.474	-1.959	1.881	-0.547	-1.906	1.846	-8.309	-1.937	1.778	0.221
C5	0.641	-0.232	0.367	0.637	-0.168	0.462	-4.282	0.793	0.250	0.046
C6	-0.567	0.185	-0.385	-0.454	0.106	-0.268	4.924	-4.380	5.154	0.753
C7	-0.349	1.125	-1.379	-0.457	1.087	-1.337	-6.435	0.461	-2.314	0.290
C8	-1.594	1.392	-2.062	-1.528	1.384	-2.097	5.650	2.296	-1.099	0.196
B9	-1.434	2.502	-3.275	-1.480	2.427	-3.239	-1.034	-3.882	4.387	0.248
O10	-2.548	2.679	-3.921	-2.629	2.648	-3.951	-2.289	-2.489	1.912	0.103
O11	-0.261	3.077	-3.394	-0.299	3.078	-3.488	1.563	3.601	-3.318	0.128
H12	1.530	-2.807	0.378	1.568	-2.730	0.301	1.306	1.053	-0.744	0.094
H13	2.849	-1.706	1.074	2.796	-1.676	1.009	7.573	4.169	-0.952	-0.107
H14	1.924	-2.890	1.950	1.999	-2.893	2.010	1.164	0.833	-0.347	0.032
H15	1.295	-1.119	3.531	1.360	-1.130	3.661	0.539	-2.156	2.718	0.206
H16	2.027	0.043	2.622	2.122	0.123	2.677	0.438	0.332	-0.373	0.024
H17	0.489	0.217	3.134	0.431	0.288	3.157	-4.939	5.073	2.494	0.352
H18	-0.400	-2.664	2.698	-0.407	-2.619	2.659	0.308	0.061	0.525	-0.010
H19	-0.870	-2.547	1.085	-0.877	-2.459	0.966	-0.086	-0.294	-1.001	0.047
H20	-1.407	-1.216	2.168	-1.339	-1.216	2.136	1.898	-1.760	-0.440	0.072
H21	1.598	0.325	0.215	1.551	0.378	0.236	-0.888	-0.634	0.098	0.005
H22	-1.487	-0.472	-0.050	-1.387	-0.412	-0.079	1.480	2.002	-1.402	0.154
H23	0.541	1.655	-1.604	0.480	1.604	-1.525	0.698	0.100	0.122	-0.019
H24	-2.384	0.766	-1.781	-2.456	0.858	-1.899	-1.274	-0.423	0.074	0.022
H25	-2.549	3.244	-4.592	-2.556	3.293	-4.654	-0.198	3.677	-4.409	0.227
H26	-0.328	3.776	-4.167	-0.328	3.708	-4.207	0.634	-2.018	2.397	0.021

Sum of the work: 5.810 eV. Energy above the relaxed shape: 5.856 eV